Electron affinities of radicals, calculated (isolated molecules, 298.15 K, machine-learned potential, ±0.02 eV):

radical: anion; electron affinity (eV)
- [O]C1CC(=O)N(C=O)C1: O=CN1CC([O-])CC1=O; 2.812
- O=CN1CC(O)[CH]C1=O: O=CN1CC(O)[CH-]C1=O; 2.771